**Tautomers, calculated (gas phase, 298.15 K, from a machine-learned potential, ±0.9 kcal/mol)**

{"tautomer_a": "C=C(O)c1cnc(N(C)C)c(S)c1SCC=Nc1nnc[nH]1", "tautomer_b": "CC(=O)c1cnc(N(C)C)c(S)c1SCC=Nc1nnc[nH]1", "delta_h_a_to_b_kcal_per_mol": -9.4, "delta_g_a_to_b_kcal_per_mol": -10.1, "b_at_equilibrium": ">99"}
{"tautomer_a": "C=C(O)c1cnc(N(C)C)c(S)c1SCC=Nc1nc[nH]n1", "tautomer_b": "CC(=O)c1cnc(N(C)C)c(S)c1SCC=Nc1nnc[nH]1", "delta_h_a_to_b_kcal_per_mol": -4.5, "delta_g_a_to_b_kcal_per_mol": -4.9, "b_at_equilibrium": ">99"}
{"tautomer_a": "C=C(O)c1cnc(N(C)C)c(S)c1SCC=Nc1ncn[nH]1", "tautomer_b": "CC(=O)c1cnc(N(C)C)c(S)c1SCC=Nc1nnc[nH]1", "delta_h_a_to_b_kcal_per_mol": -4.4, "delta_g_a_to_b_kcal_per_mol": -4.5, "b_at_equilibrium": ">99"}
{"tautomer_a": "C=C(O)c1cnc(N(C)C)c(S)c1SC=CNc1ncn[nH]1", "tautomer_b": "CC(=O)c1cnc(N(C)C)c(S)c1SCC=Nc1nnc[nH]1", "delta_h_a_to_b_kcal_per_mol": -6.6, "delta_g_a_to_b_kcal_per_mol": -6.3, "b_at_equilibrium": ">99"}